Molecules relaxed and distorted, computed positions (Å). Atoms in the order of the SMILES, hydrogens last

## COP(=O)(OC)Oc1ccccc1

Relaxed:
atom x y z
C1 0.638 3.040 0.897
O2 -0.002 2.004 0.137
P3 0.891 0.945 -0.593
O4 2.070 0.486 0.131
O5 1.174 1.609 -1.986
C6 2.158 1.009 -2.841
O7 -0.169 -0.162 -0.984
C8 -0.755 -0.986 -0.024
C9 0.019 -1.770 0.820
C10 -0.626 -2.605 1.726
C11 -2.015 -2.657 1.778
C12 -2.769 -1.865 0.918
C13 -2.140 -1.022 0.011
H14 1.034 3.797 0.224
H15 1.438 2.621 1.502
H16 -0.130 3.472 1.529
H17 2.340 1.717 -3.642
H18 1.773 0.078 -3.252
H19 3.073 0.820 -2.285
H20 1.095 -1.708 0.771
H21 -0.037 -3.219 2.391
H22 -2.508 -3.311 2.483
H23 -3.849 -1.900 0.953
H24 -2.701 -0.395 -0.667

1.231 eV higher:
atom x y z
C1 0.643 3.026 0.908
O2 0.036 2.054 0.148
P3 0.868 0.880 -0.566
O4 2.007 0.523 0.143
O5 1.160 1.629 -2.064
C6 2.155 0.997 -2.833
O7 -0.181 -0.193 -1.017
C8 -0.728 -0.975 0.017
C9 0.042 -1.801 0.798
C10 -0.612 -2.671 1.740
C11 -2.062 -2.668 1.798
C12 -2.814 -1.873 0.918
C13 -2.110 -1.014 0.061
H14 1.044 3.820 0.285
H15 1.409 2.708 1.482
H16 -0.134 3.419 1.523
H17 2.339 1.734 -3.670
H18 1.751 0.070 -3.257
H19 3.053 0.780 -2.297
H20 1.117 -1.729 0.709
H21 0.034 -3.179 2.387
H22 -2.551 -3.288 2.456
H23 -3.881 -1.913 0.914
H24 -2.624 -0.332 -0.716

## CC(=O)O[C@H](CO)CF

0.523 eV higher:
atom x y z
C1 -1.093 1.142 -2.312
C2 -1.043 0.870 -0.840
O3 -1.853 1.236 -0.029
O4 0.049 0.140 -0.522
C5 0.215 -0.179 0.872
C6 1.686 -0.488 1.042
O7 2.488 0.639 0.756
C8 -0.681 -1.325 1.272
F9 -0.307 -2.485 0.611
H10 -1.991 1.703 -2.544
H11 -0.213 1.707 -2.611
H12 -1.083 0.201 -2.857
H13 -0.056 0.695 1.465
H14 1.876 -0.752 2.081
H15 2.008 -1.511 0.289
H16 2.356 0.854 -0.169
H17 -1.717 -1.111 1.026
H18 -0.588 -1.504 2.344

Relaxed:
atom x y z
C1 -1.093 1.142 -2.312
C2 -1.043 0.870 -0.840
O3 -1.853 1.236 -0.029
O4 0.049 0.140 -0.522
C5 0.215 -0.179 0.872
C6 1.686 -0.488 1.042
O7 2.488 0.639 0.756
C8 -0.681 -1.325 1.272
F9 -0.307 -2.485 0.611
H10 -1.991 1.703 -2.544
H11 -0.213 1.707 -2.611
H12 -1.083 0.201 -2.857
H13 -0.056 0.695 1.465
H14 1.876 -0.752 2.081
H15 1.954 -1.340 0.415
H16 2.356 0.854 -0.169
H17 -1.717 -1.111 1.026
H18 -0.588 -1.504 2.344

## CP(C)CO[SiH2]F

Relaxed:
atom x y z
C1 -0.507 -0.175 2.048
P2 1.081 -0.539 1.206
C3 1.668 1.171 0.901
C4 0.439 -0.926 -0.478
O5 -0.451 0.071 -0.983
Si6 -1.412 -0.172 -2.262
F7 -0.556 -0.280 -3.594
H8 -0.297 0.238 3.033
H9 -1.109 0.535 1.481
H10 -1.069 -1.098 2.186
H11 2.557 1.145 0.272
H12 1.944 1.626 1.852
H13 0.902 1.777 0.419
H14 1.295 -1.027 -1.150
H15 -0.066 -1.896 -0.431
H16 -2.285 0.997 -2.367
H17 -2.133 -1.448 -2.135

4.037 eV higher:
atom x y z
C1 -0.475 -0.260 2.021
P2 1.083 -0.492 1.242
C3 1.757 1.184 1.045
C4 0.327 -0.825 -0.456
O5 -0.322 0.133 -0.902
Si6 -1.440 -0.121 -2.125
F7 -0.634 -0.207 -3.705
H8 -0.386 0.169 3.176
H9 -1.013 0.543 1.374
H10 -1.033 -1.156 2.264
H11 2.675 1.155 0.360
H12 1.972 1.578 1.781
H13 0.993 1.688 0.550
H14 1.256 -0.979 -1.241
H15 -0.059 -1.897 -0.261
H16 -2.198 1.028 -2.347
H17 -2.120 -1.400 -2.240

## COCCC(=C=O)c1ccc(N)cc1

Relaxed:
atom x y z
C1 2.810 2.171 2.588
O2 1.877 2.534 1.597
C3 0.820 1.605 1.516
C4 -0.141 2.085 0.445
C5 -1.241 1.083 0.180
C6 -2.457 1.389 0.591
O7 -3.529 1.667 0.950
C8 -1.001 -0.199 -0.509
C9 0.207 -0.442 -1.165
C10 0.436 -1.639 -1.834
C11 -0.539 -2.632 -1.875
N12 -0.289 -3.862 -2.495
C13 -1.748 -2.399 -1.218
C14 -1.971 -1.207 -0.547
H15 3.589 2.929 2.593
H16 2.341 2.132 3.576
H17 3.256 1.196 2.374
H18 0.301 1.531 2.478
H19 1.207 0.608 1.271
H20 -0.565 3.041 0.756
H21 0.414 2.276 -0.475
H22 0.986 0.307 -1.163
H23 1.386 -1.799 -2.328
H24 -1.119 -4.330 -2.817
H25 0.402 -3.816 -3.226
H26 -2.517 -3.161 -1.224
H27 -2.918 -1.064 -0.041

1.020 eV higher:
atom x y z
C1 2.810 2.171 2.588
O2 1.877 2.534 1.597
C3 0.820 1.605 1.516
C4 -0.056 1.894 0.382
C5 -1.241 1.083 0.180
C6 -2.457 1.389 0.591
O7 -3.529 1.667 0.950
C8 -1.001 -0.199 -0.509
C9 0.207 -0.442 -1.165
C10 0.436 -1.639 -1.834
C11 -0.539 -2.632 -1.875
N12 -0.289 -3.862 -2.495
C13 -1.748 -2.399 -1.218
C14 -1.971 -1.207 -0.547
H15 3.589 2.929 2.593
H16 2.341 2.132 3.576
H17 3.256 1.196 2.374
H18 0.301 1.531 2.478
H19 1.207 0.608 1.271
H20 -0.565 3.041 0.756
H21 0.414 2.276 -0.475
H22 0.986 0.307 -1.163
H23 1.386 -1.799 -2.328
H24 -1.119 -4.330 -2.817
H25 0.402 -3.816 -3.226
H26 -2.517 -3.161 -1.224
H27 -2.918 -1.064 -0.041